**Bond dissociation enthalpies (computed, gas phase, 298.15 K, some bonds left out, machine-learned potential, ±0.02 eV)**

COC=CC=CC=O

bond: radicals formed; bond dissociation enthalpy (eV)
C-C: [CH]=COC + [CH]=CC=O; 5.239
C-H: COC=CC=[C]C=O + hydrogen atom ([H]); 4.917
C-H: CO[C]=CC=CC=O + hydrogen atom ([H]); 4.787
C-H: COC=C[C]=CC=O + hydrogen atom ([H]); 4.551
C-H: COC=[C]C=CC=O + hydrogen atom ([H]); 4.548
C-O: methoxy radical (C[O]) + [CH]=CC=CC=O; 4.478
C-C: [CH]=CC=COC + formyl radical ([CH]=O); 4.348
C-H: [CH2]OC=CC=CC=O + hydrogen atom ([H]); 4.293
C-H: COC=CC=C[C]=O + hydrogen atom ([H]); 3.906
C-O: methyl radical ([CH3]) + [O]C=CC=CC=O; 2.436

COC=CC=CN

C-C: [CH]=COC + [CH]=CN; 5.102
C-H: CO[C]=CC=CN + hydrogen atom ([H]); 4.756
C-H: COC=CC=[C]N + hydrogen atom ([H]); 4.628
C-H: COC=C[C]=CN + hydrogen atom ([H]); 4.553
C-N: [CH]=CC=COC + amino radical ([NH2]); 4.418
C-O: methoxy radical (C[O]) + [CH]=CC=CN; 4.339
C-H: COC=[C]C=CN + hydrogen atom ([H]); 4.271
C-H: [CH2]OC=CC=CN + hydrogen atom ([H]); 4.207
N-H: COC=CC=C[NH] + hydrogen atom ([H]); 3.448
C-O: methyl radical ([CH3]) + NC=CC=C[O]; 2.085

COC=CC=COC(C)=O

C-C: [CH]=COC + [CH]=COC(C)=O; 5.211
C-H: COC=CC=[C]OC(C)=O + hydrogen atom ([H]); 5.004
C-H: CO[C]=CC=COC(C)=O + hydrogen atom ([H]); 4.777
C-H: COC=C[C]=COC(C)=O + hydrogen atom ([H]); 4.595
C-H: COC=[C]C=COC(C)=O + hydrogen atom ([H]); 4.517
C-O: methoxy radical (C[O]) + [CH]=CC=COC(C)=O; 4.421
C-O: [CH]=CC=COC + CC([O])=O; 4.390
C-H: [CH2]C(=O)OC=CC=COC + hydrogen atom ([H]); 4.256
C-H: [CH2]OC=CC=COC(C)=O + hydrogen atom ([H]); 4.256
C-C: COC=CC=CO[C]=O + methyl radical ([CH3]); 4.089
C-O: COC=CC=C[O] + acetyl radical (C[C]=O); 2.822
C-O: methyl radical ([CH3]) + CC(=O)OC=CC=C[O]; 2.320

COC=CC=C[SiH3]

C-C: [CH]=COC + [CH]=C[SiH3]; 5.010
C-H: CO[C]=CC=C[SiH3] + hydrogen atom ([H]); 4.779
C-H: COC=CC=[C][SiH3] + hydrogen atom ([H]); 4.525
C-H: COC=[C]C=C[SiH3] + hydrogen atom ([H]); 4.513
C-O: methoxy radical (C[O]) + [CH]=CC=C[SiH3]; 4.431
C-H: COC=C[C]=C[SiH3] + hydrogen atom ([H]); 4.410
C-Si: [CH]=CC=COC + [SiH3]; 4.289
C-H: [CH2]OC=CC=C[SiH3] + hydrogen atom ([H]); 4.275
Si-H: COC=CC=C[SiH2] + hydrogen atom ([H]); 3.883
C-O: methyl radical ([CH3]) + [O]C=CC=C[SiH3]; 2.395

COC=CC=Cc1ccc([N+](=O)[O-])cc1

C-C: [CH]=CC=COC + O=[N+]([O-])c1cc[c]cc1; 5.180
C-C: [CH]=COC + [CH]=Cc1ccc([N+](=O)[O-])cc1; 5.157
C-H: COC=CC=Cc1c[c]c([N+](=O)[O-])cc1 + hydrogen atom ([H]); 4.999
C-H: COC=CC=Cc1[c]cc([N+](=O)[O-])cc1 + hydrogen atom ([H]); 4.925
C-H: CO[C]=CC=Cc1ccc([N+](=O)[O-])cc1 + hydrogen atom ([H]); 4.773
C-H: COC=CC=[C]c1ccc([N+](=O)[O-])cc1 + hydrogen atom ([H]); 4.542
C-H: COC=C[C]=Cc1ccc([N+](=O)[O-])cc1 + hydrogen atom ([H]); 4.520
C-O: methoxy radical (C[O]) + [CH]=CC=Cc1ccc([N+](=O)[O-])cc1; 4.433
C-H: COC=[C]C=Cc1ccc([N+](=O)[O-])cc1 + hydrogen atom ([H]); 4.352
C-H: [CH2]OC=CC=Cc1ccc([N+](=O)[O-])cc1 + hydrogen atom ([H]); 4.265
C-O: methyl radical ([CH3]) + [O]C=CC=Cc1ccc([N+](=O)[O-])cc1; 2.260

COCC=CC=CCCO

C-C: [CH]=CCOC + [CH]=CCCO; 5.089
C-H: COC[C]=CC=CCCO + hydrogen atom ([H]); 4.790
C-H: COCC=CC=[C]CCO + hydrogen atom ([H]); 4.730
O-H: COCC=CC=CCC[O] + hydrogen atom ([H]); 4.604
C-C: [CH]=CC=CCOC + [CH2]CO; 4.479
C-H: COCC=C[C]=CCCO + hydrogen atom ([H]); 4.458
C-H: COCC=[C]C=CCCO + hydrogen atom ([H]); 4.450
C-C: [CH2]OC + [CH]=CC=CCCO; 4.260
C-H: [CH2]OCC=CC=CCCO + hydrogen atom ([H]); 4.183
C-O: [CH2]CC=CC=CCOC + hydroxyl radical ([OH]); 4.160
C-H: COCC=CC=CC[CH]O + hydrogen atom ([H]); 4.130
C-O: methyl radical ([CH3]) + [O]CC=CC=CCCO; 3.627
C-H: COCC=CC=C[CH]CO + hydrogen atom ([H]); 3.590
C-H: CO[CH]C=CC=CCCO + hydrogen atom ([H]); 3.289
C-C: [CH2]C=CC=CCOC + [CH2]O; 2.946
C-O: methoxy radical (C[O]) + [CH2]C=CC=CCCO; 2.830